**Electron affinities of radicals, calculated (gas phase, 298.15 K, from a machine-learned potential, ±0.6 kcal/mol)**

| radical | anion | electron affinity (kcal/mol) |
| --- | --- | --- |
| CCCC(C[O])SC | CCCC(C[O-])SC | 50.9 |
| CCCC(C[O])c1ccc(N)cc1 | CCCC(C[O-])c1ccc(N)cc1 | 47.2 |
| CCCC(CO)c1ccc([NH])cc1 | CCCC(CO)c1ccc([NH-])cc1 | 42.6 |